## Conformers of NC(=O)[C@H]1CC[C@@H]1/C=N/[C@@H]1C[C@@H](F)C1 (computed, gas phase, atoms numbered as in the SMILES, hydrogens last, ±0.4 kJ/mol)

conformer: shape | energy above the lowest (kJ/mol)
1: H15-N1-C2-O3 -6°; N1-C2-C4-C5 -177°; C6-C7-C8-N9 -125°; C8-N9-C10-C11 -134°; hydrogen bond N1-H···N9 2.24 Å | 0.00
2: H15-N1-C2-O3 -170°; N1-C2-C4-C5 -177°; C6-C7-C8-N9 -127°; C8-N9-C10-C11 -129°; hydrogen bond N1-H···N9 2.24 Å | 4.02